## Enthalpies of isomers of C16H29N3O2 (calculated, isolated molecules, 298.15 K, ±1.3 kJ/mol)

isomer: enthalpy above the lowest of these (kJ/mol)
- CN(C)[C@H]1CC[C@@]2(C(=O)NC3CCCCC3)NCOC[C@@H]12: 7.4
- CN(C)[C@H]1CC[C@]2(C(=O)NC3CCCCC3)NCOC[C@H]12: 0.0
- CN(C)[C@H]1CC[C@@]2(C(=O)NC3CCCCC3)NCOC[C@H]12: 25.5
- CN(C)[C@H]1CC[C@]2(C(=O)NC3CCCCC3)NCOC[C@@H]12: 34.2